Electron affinities of radicals, computed (isolated molecules, 298.15 K, ±0.4 kcal/mol)

| radical | anion | electron affinity (kcal/mol) |
| --- | --- | --- |
| [NH]Cc1nnsn1 | [NH-]Cc1nnsn1 | 34.2 |
| [NH]Cc1nnon1 | [NH-]Cc1nnon1 | 37.1 |
| [NH]Cc1nnn[nH]1 | [NH-]Cc1nnn[nH]1 | 44.1 |
| NCc1nsc(Cl)c1C(=O)[N]C1CCc2cnncc2S1 | NCc1nsc(Cl)c1C(=O)[N-]C1CCc2cnncc2S1 | 91.6 |
| NCC1=NN=N[N]1 | NCc1nnn[n-]1 | 93.1 |